Tautomers, calculated (isolated molecules, 298.15 K, ±0.5 kcal/mol)

tautomer A               tautomer B               ΔH (A to B) (kcal/mol)  ΔG (A to B) (kcal/mol)
C#CC(N)C(=O)NCC(C)(C)C   C#CC(N)=C(O)NCC(C)(C)C   12.8                    13.2
C#CC(N)C(=O)NCC(C)(C)C   C#CC(=N)C(O)NCC(C)(C)C   20.5                    20.7
C#CC(N)C(=O)NCC(C)(C)C   C#CC(N)C(O)=NCC(C)(C)C   14.0                    14.1
C#CC(N)C(=O)NCC(C)C      C#CC(=N)C(O)NCC(C)C      20.7                    21.0
C#CC(N)C(=O)NCC(C)C      C#CC(N)C(O)=NCC(C)C      14.1                    14.5
C#CC(N)C(=O)NCC(C)C      C#CC(N)=C(O)NCC(C)C      14.3                    15.0
C#CC(N)C(=O)NCC(F)(F)F   C#CC(N)=C(O)NCC(F)(F)F   12.3                    12.8
C#CC(N)C(=O)NCC(F)(F)F   C#CC(N)C(O)=NCC(F)(F)F   12.2                    12.4
C#CC(N)C(=O)NCC(F)(F)F   C#CC(=N)C(O)NCC(F)(F)F   18.9                    19.1
C#CC(N)C(=O)NCC(N)=O     C#CC(N)C(O)=NC=C(N)O     29.7                    29.8
C#CC(N)C(=O)NCC(N)=O     C#CC(=N)C(O)NC=C(N)O     40.8                    41.0
C#CC(N)C(=O)NCC(N)=O     C#CC(N)=C(O)NC=C(N)O     36.6                    36.0
C#CC(N)C(=O)NCC(N)=O     C#CC(N)C(O)=NCC(N)=O     12.3                    11.9
C#CC(N)C(=O)NCCC         C#CC(N)=C(O)NCCC         12.6                    13.4
C#CC(N)C(=O)NCCC         C#CC(=N)C(O)NCCC         20.4                    20.8
C#CC(N)C(=O)NCCC         C#CC(N)C(O)=NCCC         14.0                    14.5
C#CC(N)C(=O)NCCC=C       C#CC(=N)C(O)NCCC=C       19.2                    19.5
C#CC(N)C(=O)NCCC=C       C#CC(N)C(O)=NCCC=C       14.4                    14.4
C#CC(N)C(=O)NCCC=C       C#CC(N)=C(O)NCCC=C       12.3                    12.7
C#CC(N)C(=O)NCCO         C#CC(=N)C(O)NCCO         18.9                    19.4
C#CC(N)C(=O)NCCO         C#CC(N)=C(O)NCCO         13.6                    13.4
C#CC(N)C(=O)NCCO         C#CC(N)C(O)=NCCO         13.1                    12.8
C#CC(N)C(=O)NCCc1ccccc1  C#CC(N)=C(O)NCCc1ccccc1  12.4                    12.4
C#CC(N)C(=O)NCCc1ccccc1  C#CC(N)C(O)=NCCc1ccccc1  13.8                    13.9
C#CC(N)C(=O)NCCc1ccccc1  C#CC(=N)C(O)NCCc1ccccc1  20.6                    20.3